# Proton affinities, computed (isolated molecules, 298.15 K, ±0.5 kcal/mol)

## O=C=C(CCl)C1CC1

ion formed           atom  proton affinity (kcal/mol)
[OH+]=C=C(CCl)C1CC1  O     167.0

## CCc1nc(O)cs1

ion formed         atom  proton affinity (kcal/mol)
CCc1[nH+]c(O)cs1   N     218.6
CCc1nc([OH2+])cs1  O     175.7

## C#Cc1nc(CO)cs1

ion formed          atom  proton affinity (kcal/mol)
C#Cc1[nH+]c(CO)cs1  N     221.4

## CSC1CCCC(C)O1

ion formed         atom  proton affinity (kcal/mol)
C[SH+]C1CCCC(C)O1  S     205.7
CSC1CCCC(C)[OH+]1  O     201.5

## Oc1cnoc1

ion formed     atom  proton affinity (kcal/mol)
Oc1c[nH+]oc1   N     202.7
[OH2+]c1cnoc1  O     162.5